Electron affinities of radicals, computed (gas phase, 298.15 K, from a machine-learned potential, ±0.4 kcal/mol):

{"radical": "C[C](O)S(C)(=O)=O", "anion": "C[C-](O)S(C)(=O)=O", "electron_affinity_kcal_per_mol": 32.9}
{"radical": "CC([O])S(C)(=O)=O", "anion": "CC([O-])S(C)(=O)=O", "electron_affinity_kcal_per_mol": 75.5}
{"radical": "[CH2]S(=O)(=O)C(C)O", "anion": "[CH2-]S(=O)(=O)C(C)O", "electron_affinity_kcal_per_mol": 57.1}
{"radical": "N#CN(C([O])=O)C1CO1", "anion": "N#CN(C(=O)[O-])C1CO1", "electron_affinity_kcal_per_mol": 107.8}
{"radical": "[NH]C1CCN(S)C1", "anion": "[NH-]C1CCN(S)C1", "electron_affinity_kcal_per_mol": 26.7}
{"radical": "NC1CCN([S])C1", "anion": "NC1CCN([S-])C1", "electron_affinity_kcal_per_mol": 31.6}
{"radical": "[NH]Cc1cc(N)cs1", "anion": "[NH-]Cc1cc(N)cs1", "electron_affinity_kcal_per_mol": 25.3}
{"radical": "[NH]c1csc(CN)c1", "anion": "[NH-]c1csc(CN)c1", "electron_affinity_kcal_per_mol": 33.8}
{"radical": "[NH]NC1CCNC1", "anion": "[NH-]NC1CCNC1", "electron_affinity_kcal_per_mol": 4.9}
{"radical": "N[N]C1CCNC1", "anion": "N[N-]C1CCNC1", "electron_affinity_kcal_per_mol": 6.6}
{"radical": "NNC1CC[N]C1", "anion": "NNC1CC[N-]C1", "electron_affinity_kcal_per_mol": 21.6}
{"radical": "[NH]C1([N+](=O)[O-])CC1Br", "anion": "[NH-]C1([N+](=O)[O-])CC1Br", "electron_affinity_kcal_per_mol": 50.0}
{"radical": "CCc1csc(C[NH])n1", "anion": "CCc1csc(C[NH-])n1", "electron_affinity_kcal_per_mol": 31.4}
{"radical": "O=C[CH]S(=O)(=O)NCO", "anion": "O=C[CH-]S(=O)(=O)NCO", "electron_affinity_kcal_per_mol": 81.3}
{"radical": "O=CCS(=O)(=O)[N]CO", "anion": "O=CCS(=O)(=O)[N-]CO", "electron_affinity_kcal_per_mol": 87.0}
{"radical": "[O]CNS(=O)(=O)CC=O", "anion": "O=CCS(=O)(=O)NC[O-]", "electron_affinity_kcal_per_mol": 78.3}